# Calculated bond dissociation enthalpy by substituent (gas phase, 298.15 K, ±2 kJ/mol)

substituent: molecule, product, bond dissociation enthalpy (kJ/mol)
aminomethyl: CC(=O)c1ccc(CN)s1, CC(=O)c1[c]cc(CN)s1 + [H], 480
hydroxymethyl: CC(=O)c1ccc(CO)s1, CC(=O)c1[c]cc(CO)s1 + [H], 482
oxiranyl: CC(=O)c1ccc(C2CO2)s1, CC(=O)c1[c]cc(C2CO2)s1 + [H], 482
vinyl: C=Cc1ccc(C(C)=O)s1, C=Cc1c[c]c(C(C)=O)s1 + [H], 482
ethynyl: C#Cc1ccc(C(C)=O)s1, C#Cc1c[c]c(C(C)=O)s1 + [H], 483
methylsulfonyl: CC(=O)c1ccc(S(C)(=O)=O)s1, CC(=O)c1[c]cc(S(C)(=O)=O)s1 + [H], 484
trifluoromethyl: CC(=O)c1ccc(C(F)(F)F)s1, CC(=O)c1[c]cc(C(F)(F)F)s1 + [H], 485
cyano: CC(=O)c1ccc(C#N)s1, CC(=O)c1[c]cc(C#N)s1 + [H], 485